Calculated forces (eV/Å, ±0.009) and positions (Å), distorted molecules. Atoms in the order of the SMILES, hydrogens last

O[C@@H]1C=C[C@@H](Cc2ccccc2)C=C1

Energy above the relaxed shape: 0.45 eV

| atom | Fx (eV/Å) | Fy (eV/Å) | Fz (eV/Å) | x (Å) | y (Å) | z (Å) |
| --- | --- | --- | --- | --- | --- | --- |
| O1 | -5.30 | -4.84 | -5.20 | 1.95 | 0.71 | -4.17 |
| C2 | -0.04 | -0.04 | -0.13 | 1.11 | -0.08 | -3.32 |
| C3 | 0.01 | 0.02 | 0.00 | 0.26 | 0.79 | -2.46 |
| C4 | 0.00 | 0.00 | 0.01 | 0.23 | 0.72 | -1.13 |
| C5 | 0.02 | 0.00 | -0.01 | 1.01 | -0.29 | -0.33 |
| C6 | 0.00 | 0.01 | 0.01 | 0.07 | -1.20 | 0.50 |
| C7 | -0.02 | 0.00 | 0.00 | -0.74 | -0.43 | 1.50 |
| C8 | -0.01 | 0.00 | -0.01 | -0.15 | 0.04 | 2.68 |
| C9 | 0.00 | 0.01 | 0.00 | -0.88 | 0.79 | 3.59 |
| C10 | 0.00 | -0.01 | -0.03 | -2.22 | 1.08 | 3.35 |
| C11 | 0.00 | 0.02 | 0.02 | -2.82 | 0.62 | 2.18 |
| C12 | 0.03 | -0.01 | 0.01 | -2.08 | -0.13 | 1.27 |
| C13 | -0.02 | 0.02 | 0.00 | 1.90 | -1.12 | -1.19 |
| C14 | 0.03 | 0.00 | 0.00 | 1.93 | -1.05 | -2.53 |
| H15 | 5.34 | 4.87 | 5.31 | 2.45 | 1.17 | -3.66 |
| H16 | -0.02 | -0.02 | 0.03 | 0.49 | -0.63 | -4.03 |
| H17 | -0.01 | 0.01 | 0.00 | -0.34 | 1.53 | -2.98 |
| H18 | 0.00 | -0.01 | -0.01 | -0.40 | 1.40 | -0.57 |
| H19 | -0.01 | 0.00 | 0.00 | 1.63 | 0.26 | 0.39 |
| H20 | 0.00 | 0.00 | 0.00 | 0.68 | -1.94 | 1.01 |
| H21 | 0.00 | -0.01 | 0.00 | -0.59 | -1.73 | -0.19 |
| H22 | 0.01 | -0.01 | 0.00 | 0.89 | -0.19 | 2.88 |
| H23 | 0.00 | 0.00 | 0.00 | -0.40 | 1.14 | 4.50 |
| H24 | -0.01 | 0.00 | 0.01 | -2.78 | 1.67 | 4.06 |
| H25 | 0.00 | 0.00 | 0.00 | -3.86 | 0.84 | 1.99 |
| H26 | 0.00 | 0.00 | -0.01 | -2.56 | -0.49 | 0.36 |
| H27 | 0.00 | -0.01 | 0.00 | 2.54 | -1.83 | -0.68 |
| H28 | 0.00 | 0.00 | 0.00 | 2.60 | -1.69 | -3.09 |

FCNC(=S)Nc1cccs1

Energy above the relaxed shape: 11.01 eV

| atom | Fx (eV/Å) | Fy (eV/Å) | Fz (eV/Å) | x (Å) | y (Å) | z (Å) |
| --- | --- | --- | --- | --- | --- | --- |
| F1 | 2.00 | 1.31 | 1.53 | -2.64 | 1.01 | -2.22 |
| C2 | -5.72 | 8.14 | -10.82 | -1.54 | 1.80 | -1.42 |
| N3 | 3.56 | -6.78 | 10.57 | -0.84 | 1.15 | -0.67 |
| C4 | 0.32 | 1.62 | 1.41 | -1.31 | 0.91 | 0.65 |
| S5 | 2.78 | -3.25 | -0.76 | -2.56 | 2.05 | 1.32 |
| N6 | -4.23 | 4.08 | -1.20 | -0.50 | -0.05 | 1.40 |
| C7 | -0.35 | -1.53 | -3.81 | 0.57 | -0.78 | 1.06 |
| C8 | 13.43 | 7.24 | 6.89 | 0.40 | -1.85 | 0.11 |
| C9 | -11.23 | -14.45 | -10.21 | 1.87 | -2.12 | 0.05 |
| C10 | -26.00 | 8.02 | 9.35 | 2.86 | -1.59 | 0.43 |
| S11 | -0.61 | 1.85 | 2.01 | 2.21 | -0.21 | 1.22 |
| H12 | -0.57 | -1.40 | -0.69 | -0.88 | 2.32 | -2.17 |
| H13 | -0.73 | -1.47 | 1.03 | -1.98 | 2.77 | -1.13 |
| H14 | 1.15 | -0.68 | -1.24 | -0.18 | 0.46 | -0.90 |
| H15 | -0.38 | 0.20 | 2.37 | -0.69 | 0.12 | 2.33 |
| H16 | -7.89 | -4.41 | -3.06 | -0.39 | -2.23 | -0.16 |
| H17 | -0.23 | 2.74 | 1.60 | 2.05 | -3.19 | -0.62 |
| H18 | 34.70 | -1.23 | -4.97 | 3.59 | -1.59 | 0.33 |

CC(=O)C/C=N\CC(F)F

Energy above the relaxed shape: 0.28 eV

| atom | Fx (eV/Å) | Fy (eV/Å) | Fz (eV/Å) | x (Å) | y (Å) | z (Å) |
| --- | --- | --- | --- | --- | --- | --- |
| C1 | -0.46 | -2.13 | -1.02 | -1.37 | -1.74 | 0.15 |
| C2 | -1.02 | 0.14 | -0.95 | -1.84 | -0.78 | -0.89 |
| O3 | 1.21 | 0.55 | 1.49 | -2.54 | -1.10 | -1.86 |
| C4 | -0.72 | -0.52 | 0.19 | -1.41 | 0.68 | -0.65 |
| C5 | -1.58 | -0.38 | -1.90 | -0.09 | 0.90 | -1.31 |
| N6 | 2.49 | -0.05 | 0.28 | 1.02 | 1.09 | -0.80 |
| C7 | -1.08 | 0.63 | 0.98 | 1.25 | 1.08 | 0.61 |
| C8 | -0.51 | -2.13 | 0.00 | 2.41 | 0.23 | 0.98 |
| F9 | 0.43 | 1.38 | 0.00 | 2.07 | -1.13 | 0.75 |
| F10 | -0.17 | 0.33 | 0.06 | 2.68 | 0.29 | 2.30 |
| H11 | 0.29 | 1.15 | 0.31 | -1.69 | -2.79 | -0.13 |
| H12 | -0.48 | 0.36 | 0.67 | -1.75 | -1.52 | 1.12 |
| H13 | 0.71 | 0.13 | -0.07 | -0.31 | -1.72 | 0.24 |
| H14 | -0.20 | 0.32 | -0.15 | -2.15 | 1.28 | -1.14 |
| H15 | 0.05 | -0.14 | -0.35 | -1.40 | 0.91 | 0.42 |
| H16 | 0.04 | 0.17 | 1.05 | -0.13 | 0.85 | -2.43 |
| H17 | -0.11 | 0.02 | 0.13 | 1.53 | 2.10 | 0.90 |
| H18 | 0.69 | 0.18 | -0.30 | 0.37 | 0.77 | 1.23 |
| H19 | 0.41 | -0.02 | -0.44 | 3.31 | 0.45 | 0.44 |